Computed bond dissociation enthalpies (isolated molecules, 298.15 K, machine-learned potential, ±2 kJ/mol):

NC(=O)CC(O)CC1CC1:

| bond | radicals formed | bond dissociation enthalpy (kJ/mol) |
| --- | --- | --- |
| C-N | [NH2] + O=[C]CC(O)CC1CC1 | 418.6 |
| C-C | N[C]=O + [CH2]C(O)CC1CC1 | 379.3 |
| C-C | [CH2]C(N)=O + O[CH]CC1CC1 | 358.7 |
| C-O | NC(=O)C[CH]CC1CC1 + [OH] | 413.5 |
| C-C | NC(=O)C[CH]O + [CH2]C1CC1 | 347.5 |
| C-C | [CH2]C(O)CC(N)=O + [CH]1CC1 | 415.9 |
| N-H | [NH]C(=O)CC(O)CC1CC1 + [H] | 476.5 |
| C-H | NC(=O)[CH]C(O)CC1CC1 + [H] | 403.9 |
| C-H | NC(=O)C[C](O)CC1CC1 + [H] | 388.9 |
| O-H | NC(=O)CC([O])CC1CC1 + [H] | 448.2 |
| C-H | NC(=O)CC(O)[CH]C1CC1 + [H] | 410.4 |
| C-H | NC(=O)CC(O)C[C]1CC1 + [H] | 441.5 |
| C-H | NC(=O)CC(O)CC1[CH]C1 + [H] | 455.6 |

NC(=O)CC(O)CC=O:

| bond | radicals formed | bond dissociation enthalpy (kJ/mol) |
| --- | --- | --- |
| C-N | [NH2] + O=[C]CC(O)CC=O | 421.6 |
| C-C | N[C]=O + [CH2]C(O)CC=O | 377.9 |
| C-C | [CH2]C(N)=O + O=CC[CH]O | 358.1 |
| C-O | NC(=O)C[CH]CC=O + [OH] | 407.3 |
| C-C | NC(=O)C[CH]O + [CH2]C=O | 334.9 |
| C-C | [CH2]C(O)CC(N)=O + [CH]=O | 357.6 |
| N-H | [NH]C(=O)CC(O)CC=O + [H] | 475.8 |
| C-H | NC(=O)[CH]C(O)CC=O + [H] | 408.7 |
| C-H | NC(=O)C[C](O)CC=O + [H] | 391.1 |
| O-H | NC(=O)CC([O])CC=O + [H] | 455.8 |
| C-H | NC(=O)CC(O)[CH]C=O + [H] | 385.3 |
| C-H | NC(=O)CC(O)C[C]=O + [H] | 376.0 |

NC(=O)CC(O)CF:

| bond | radicals formed | bond dissociation enthalpy (kJ/mol) |
| --- | --- | --- |
| C-N | [NH2] + O=[C]CC(O)CF | 423.8 |
| C-C | N[C]=O + [CH2]C(O)CF | 377.8 |
| C-C | [CH2]C(N)=O + O[CH]CF | 359.8 |
| C-O | NC(=O)C[CH]CF + [OH] | 408.1 |
| C-C | NC(=O)C[CH]O + [CH2]F | 368.4 |
| C-F | [CH2]C(O)CC(N)=O + [F] | 475.5 |
| N-H | [NH]C(=O)CC(O)CF + [H] | 475.6 |
| C-H | NC(=O)[CH]C(O)CF + [H] | 405.9 |
| C-H | NC(=O)C[C](O)CF + [H] | 387.5 |
| O-H | NC(=O)CC([O])CF + [H] | 458.2 |
| C-H | NC(=O)CC(O)[CH]F + [H] | 423.3 |

NC(=O)CC(O)CN[N+](=O)[O-]:

| bond | radicals formed | bond dissociation enthalpy (kJ/mol) |
| --- | --- | --- |
| C-N | [NH2] + O=[C]CC(O)CN[N+](=O)[O-] | 428.1 |
| C-C | N[C]=O + [CH2]C(O)CN[N+](=O)[O-] | 382.6 |
| C-C | [CH2]C(N)=O + O=[N+]([O-])NC[CH]O | 365.5 |
| C-O | NC(=O)C[CH]CN[N+](=O)[O-] + [OH] | 409.6 |
| C-C | NC(=O)C[CH]O + [CH2]N[N+](=O)[O-] | 347.0 |
| C-N | [CH2]C(O)CC(N)=O + [NH][N+](=O)[O-] | 395.4 |
| N-H | [NH]C(=O)CC(O)CN[N+](=O)[O-] + [H] | 480.2 |
| C-H | NC(=O)[CH]C(O)CN[N+](=O)[O-] + [H] | 408.0 |
| C-H | NC(=O)C[C](O)CN[N+](=O)[O-] + [H] | 390.6 |
| O-H | NC(=O)CC([O])CN[N+](=O)[O-] + [H] | 466.0 |
| C-H | NC(=O)CC(O)[CH]N[N+](=O)[O-] + [H] | 397.0 |
| N-H | NC(=O)CC(O)C[N][N+](=O)[O-] + [H] | 437.7 |
| N-N | [NH]CC(O)CC(N)=O + O=[N+][O-] | 217.2 |

NC(=O)CC(O)COP(=O)(O)O:

| bond | radicals formed | bond dissociation enthalpy (kJ/mol) |
| --- | --- | --- |
| C-N | [NH2] + O=[C]CC(O)COP(=O)(O)O | 431.1 |
| C-C | N[C]=O + [CH2]C(O)COP(=O)(O)O | 381.0 |
| C-C | [CH2]C(N)=O + O=P(O)(O)OC[CH]O | 354.6 |
| C-O | NC(=O)C[CH]COP(=O)(O)O + [OH] | 401.8 |
| C-C | NC(=O)C[CH]O + [CH2]OP(=O)(O)O | 381.8 |
| C-O | [CH2]C(O)CC(N)=O + [O]P(=O)(O)O | 412.6 |
| O-P | NC(=O)CC(O)C[O] + O=[P](O)O | 487.5 |
| O-P | NC(=O)CC(O)CO[P](=O)O + [OH] | 519.8 |
| N-H | [NH]C(=O)CC(O)COP(=O)(O)O + [H] | 471.5 |
| C-H | NC(=O)[CH]C(O)COP(=O)(O)O + [H] | 398.8 |
| C-H | NC(=O)C[C](O)COP(=O)(O)O + [H] | 386.4 |
| O-H | NC(=O)CC([O])COP(=O)(O)O + [H] | 454.8 |
| C-H | NC(=O)CC(O)[CH]OP(=O)(O)O + [H] | 408.4 |
| O-H | NC(=O)CC(O)COP([O])(=O)O + [H] | 485.0 |

NCCC(O)CC(=O)O:

| bond | radicals formed | bond dissociation enthalpy (kJ/mol) |
| --- | --- | --- |
| C-N | [NH2] + [CH2]CC(O)CC(=O)O | 368.1 |
| C-C | [CH2]N + [CH2]C(O)CC(=O)O | 358.7 |
| C-C | [CH2]CN + O=C(O)C[CH]O | 374.3 |
| C-O | NCC[CH]CC(=O)O + [OH] | 412.9 |
| C-C | NCC[CH]O + [CH2]C(=O)O | 347.5 |
| C-C | [CH2]C(O)CCN + O=[C]O | 399.2 |
| C-O | NCCC(O)C[C]=O + [OH] | 462.1 |
| N-H | [NH]CCC(O)CC(=O)O + [H] | 423.1 |
| C-H | N[CH]CC(O)CC(=O)O + [H] | 392.5 |
| C-H | NC[CH]C(O)CC(=O)O + [H] | 423.5 |
| C-H | NCC[C](O)CC(=O)O + [H] | 391.7 |
| O-H | NCCC([O])CC(=O)O + [H] | 462.2 |
| C-H | NCCC(O)[CH]C(=O)O + [H] | 401.9 |
| O-H | NCCC(O)CC([O])=O + [H] | 463.1 |

NCCC(O)CC(F)(F)F:

| bond | radicals formed | bond dissociation enthalpy (kJ/mol) |
| --- | --- | --- |
| C-N | [NH2] + [CH2]CC(O)CC(F)(F)F | 366.5 |
| C-C | [CH2]N + [CH2]C(O)CC(F)(F)F | 359.1 |
| C-C | [CH2]CN + O[CH]CC(F)(F)F | 372.5 |
| C-O | NCC[CH]CC(F)(F)F + [OH] | 406.8 |
| C-C | NCC[CH]O + [CH2]C(F)(F)F | 363.1 |
| C-C | [CH2]C(O)CCN + F[C](F)F | 421.5 |
| C-F | NCCC(O)C[C](F)F + [F] | 533.6 |
| N-H | [NH]CCC(O)CC(F)(F)F + [H] | 420.1 |
| C-H | N[CH]CC(O)CC(F)(F)F + [H] | 387.4 |
| C-H | NC[CH]C(O)CC(F)(F)F + [H] | 419.4 |
| C-H | NCC[C](O)CC(F)(F)F + [H] | 380.1 |
| O-H | NCCC([O])CC(F)(F)F + [H] | 452.8 |
| C-H | NCCC(O)[CH]C(F)(F)F + [H] | 424.5 |

NCCC(O)CC1CC1:

| bond | radicals formed | bond dissociation enthalpy (kJ/mol) |
| --- | --- | --- |
| C-N | [NH2] + [CH2]CC(O)CC1CC1 | 366.4 |
| C-C | [CH2]N + [CH2]C(O)CC1CC1 | 356.8 |
| C-C | [CH2]CN + O[CH]CC1CC1 | 371.5 |
| C-O | NCC[CH]CC1CC1 + [OH] | 413.4 |
| C-C | NCC[CH]O + [CH2]C1CC1 | 342.0 |
| C-C | [CH2]C(O)CCN + [CH]1CC1 | 414.1 |
| N-H | [NH]CCC(O)CC1CC1 + [H] | 420.1 |
| C-H | N[CH]CC(O)CC1CC1 + [H] | 387.3 |
| C-H | NC[CH]C(O)CC1CC1 + [H] | 421.7 |
| C-H | NCC[C](O)CC1CC1 + [H] | 387.9 |
| O-H | NCCC([O])CC1CC1 + [H] | 450.1 |
| C-H | NCCC(O)[CH]C1CC1 + [H] | 409.1 |
| C-H | NCCC(O)C[C]1CC1 + [H] | 441.1 |
| C-H | NCCC(O)CC1[CH]C1 + [H] | 454.9 |